**Enthalpies of homolysis (calculated, isolated molecules, 298.15 K, ±1.9 kJ/mol)**

C=CCOC=CCl:

| bond | radicals formed | enthalpy of homolysis (kJ/mol) |
| --- | --- | --- |
| C-C | [CH]=C + [CH2]OC=CCl | 411.6 |
| C-O | [CH2]C=C + [O]C=CCl | 189.1 |
| C-O | C=CC[O] + [CH]=CCl | 416.3 |
| C-Cl | [CH]=COCC=C + [Cl] | 392.2 |
| C-H | [CH]=CCOC=CCl + [H] | 467.9 |
| C-H | C=[C]COC=CCl + [H] | 456.0 |
| C-H | C=C[CH]OC=CCl + [H] | 342.9 |
| C-H | C=CCO[C]=CCl + [H] | 454.5 |
| C-H | C=CCOC=[C]Cl + [H] | 460.7 |

C=CCOC=COC:

| bond | radicals formed | enthalpy of homolysis (kJ/mol) |
| --- | --- | --- |
| C-C | [CH]=C + [CH2]OC=COC | 408.5 |
| C-O | [CH2]C=C + COC=C[O] | 164.3 |
| C-O | C=CC[O] + [CH]=COC | 399.1 |
| C-O | [CH]=COCC=C + C[O] | 399.1 |
| C-O | C=CCOC=C[O] + [CH3] | 217.9 |
| C-H | [CH]=CCOC=COC + [H] | 468.8 |
| C-H | C=[C]COC=COC + [H] | 457.5 |
| C-H | C=C[CH]OC=COC + [H] | 340.3 |
| C-H | C=CCO[C]=COC + [H] | 449.2 |
| C-H | C=CCOC=[C]OC + [H] | 449.6 |
| C-H | [CH2]OC=COCC=C + [H] | 407.7 |

C=CCOC=CS:

| bond | radicals formed | enthalpy of homolysis (kJ/mol) |
| --- | --- | --- |
| C-C | [CH]=C + [CH2]OC=CS | 410.7 |
| C-O | [CH2]C=C + [O]C=CS | 162.0 |
| C-O | C=CC[O] + [CH]=CS | 421.9 |
| C-S | [CH]=COCC=C + [SH] | 366.5 |
| C-H | [CH]=CCOC=CS + [H] | 467.3 |
| C-H | C=[C]COC=CS + [H] | 455.4 |
| C-H | C=C[CH]OC=CS + [H] | 346.0 |
| C-H | C=CCO[C]=CS + [H] | 456.5 |
| C-H | C=CCOC=[C]S + [H] | 437.7 |
| S-H | C=CCOC=C[S] + [H] | 319.6 |

C=CCOC=CS(C)=O:

| bond | radicals formed | enthalpy of homolysis (kJ/mol) |
| --- | --- | --- |
| C-C | [CH]=C + [CH2]OC=CS(C)=O | 414.5 |
| C-O | [CH2]C=C + CS(=O)C=C[O] | 211.4 |
| C-O | C=CC[O] + [CH]=CS(C)=O | 421.0 |
| C-S | [CH]=COCC=C + C[S]=O | 275.4 |
| C-S | C=CCOC=C[S]=O + [CH3] | 212.1 |
| C-H | [CH]=CCOC=CS(C)=O + [H] | 466.8 |
| C-H | C=[C]COC=CS(C)=O + [H] | 456.7 |
| C-H | C=C[CH]OC=CS(C)=O + [H] | 346.2 |
| C-H | C=CCO[C]=CS(C)=O + [H] | 456.1 |
| C-H | C=CCOC=[C]S(C)=O + [H] | 449.4 |
| C-H | [CH2]S(=O)C=COCC=C + [H] | 428.9 |